Computed deprotonation enthalpy by substituent (gas phase, 298.15 K, ±2 kJ/mol)

{"substituent": "acetyl", "molecule": "CC(=O)CNC(=O)NCF", "product": "CC(=O)CNC(=O)[N-]CF", "deprotonation_enthalpy_kj_per_mol": 1461}
{"substituent": "methylsulfonyl", "molecule": "CS(=O)(=O)CNC(=O)NCF", "product": "CS(=O)(=O)CNC(=O)[N-]CF", "deprotonation_enthalpy_kj_per_mol": 1416}
{"substituent": "isopropyl", "molecule": "CC(C)CNC(=O)NCF", "product": "CC(C)CNC(=O)[N-]CF", "deprotonation_enthalpy_kj_per_mol": 1481}
{"substituent": "acetoxy", "molecule": "CC(=O)OCNC(=O)NCF", "product": "CC(=O)OCNC(=O)[N-]CF", "deprotonation_enthalpy_kj_per_mol": 1456}
{"substituent": "hydroxy", "molecule": "O=C(NCO)NCF", "product": "O=C([N-]CF)NCO", "deprotonation_enthalpy_kj_per_mol": 1454}
{"substituent": "cyclopropyl", "molecule": "O=C(NCF)NCC1CC1", "product": "O=C([N-]CF)NCC1CC1", "deprotonation_enthalpy_kj_per_mol": 1477}
{"substituent": "phenyl", "molecule": "O=C(NCF)NCc1ccccc1", "product": "O=C([N-]CF)NCc1ccccc1", "deprotonation_enthalpy_kj_per_mol": 1468}
{"substituent": "tert-butyl", "molecule": "CC(C)(C)CNC(=O)NCF", "product": "CC(C)(C)CNC(=O)[N-]CF", "deprotonation_enthalpy_kj_per_mol": 1473}
{"substituent": "methylthio", "molecule": "CSCNC(=O)NCF", "product": "CSCNC(=O)[N-]CF", "deprotonation_enthalpy_kj_per_mol": 1454}
{"substituent": "aminomethyl", "molecule": "NCCNC(=O)NCF", "product": "NCCNC(=O)[N-]CF", "deprotonation_enthalpy_kj_per_mol": 1477}
{"substituent": "carboxy", "molecule": "O=C(O)CNC(=O)NCF", "product": "O=C(O)CNC(=O)[N-]CF", "deprotonation_enthalpy_kj_per_mol": 1402}
{"substituent": "benzyl", "molecule": "O=C(NCF)NCCc1ccccc1", "product": "O=C([N-]CF)NCCc1ccccc1", "deprotonation_enthalpy_kj_per_mol": 1470}
{"substituent": "dimethylamino", "molecule": "CN(C)CNC(=O)NCF", "product": "CN(C)CNC(=O)[N-]CF", "deprotonation_enthalpy_kj_per_mol": 1479}
{"substituent": "nitro", "molecule": "O=C(NCF)NC[N+](=O)[O-]", "product": "O=C([N-]CF)NC[N+](=O)[O-]", "deprotonation_enthalpy_kj_per_mol": 1428}
{"substituent": "chloro", "molecule": "O=C(NCF)NCCl", "product": "O=C([N-]CF)NCCl", "deprotonation_enthalpy_kj_per_mol": 1436}
{"substituent": "formyl", "molecule": "O=CCNC(=O)NCF", "product": "O=CCNC(=O)[N-]CF", "deprotonation_enthalpy_kj_per_mol": 1457}
{"substituent": "hydroxymethyl", "molecule": "O=C(NCF)NCCO", "product": "O=C([N-]CF)NCCO", "deprotonation_enthalpy_kj_per_mol": 1452}
{"substituent": "trifluoromethyl", "molecule": "O=C(NCF)NCC(F)(F)F", "product": "O=C([N-]CF)NCC(F)(F)F", "deprotonation_enthalpy_kj_per_mol": 1447}
{"substituent": "ethynyl", "molecule": "C#CCNC(=O)NCF", "product": "C#CCNC(=O)[N-]CF", "deprotonation_enthalpy_kj_per_mol": 1468}
{"substituent": "methoxycarbonyl", "molecule": "COC(=O)CNC(=O)NCF", "product": "COC(=O)CNC(=O)[N-]CF", "deprotonation_enthalpy_kj_per_mol": 1474}